**Enthalpies of isomers, calculated (gas phase, 298.15 K)**

**C6H13NO (±0.18 kcal/mol)**

isomer	enthalpy above the lowest of these (kcal/mol)
CO[C@@H]1CCC[C@H]1N	0.0
CO[C@@H]1CCC[C@@H]1N	0.1

**C9H8FNO2 (±0.6 kcal/mol)**

isomer	enthalpy above the lowest of these (kcal/mol)
Nc1ccc(C(=O)CC(=O)F)cc1	0.0
O=C(CO)/N=C/c1ccc(F)cc1	22.7
CC(=O)O/N=C/c1ccc(F)cc1	43.0
O=C(CF)O/N=C/c1ccccc1	50.9
C=NOC(=O)Cc1ccc(F)cc1	51.2

**C7H11F3N6O4S (±0.3 kcal/mol)**

isomer	enthalpy above the lowest of these (kcal/mol)
NN(C(=O)O)[C@@H](CCO)[C@H](S)n1nnnc1OC(F)(F)F	0.0
NN(C(=O)O)[C@@H](CCO)[C@@H](S)n1nnnc1OC(F)(F)F	0.2

**C13H14N2O2 (±0.7 kcal/mol)**

isomer	enthalpy above the lowest of these (kcal/mol)
CN(C)/C(O)=C/C(=O)Cc1ccc(C#N)cc1	0.0
O[C@H](Cc1ccncc1)[C@@H](O)c1ccncc1	4.7

**C5H11NOSi (±0.18 kcal/mol)**

isomer	enthalpy above the lowest of these (kcal/mol)
C=C(N)CO/C=C/[SiH3]	0.0
C=C(N)CO/C=C\[SiH3]	1.1

**C12H16BrFN2O4SSi (±0.3 kcal/mol)**

isomer	enthalpy above the lowest of these (kcal/mol)
C[Si](C)(C)[C@@H]1CCO[C@H]1NC(=O)OC(=O)c1snc(F)c1Br	0.0
C[Si](C)(C)[C@@H]1CCO[C@@H]1NC(=O)OC(=O)c1snc(F)c1Br	1.7

**C12H23N3S2 (±0.3 kcal/mol)**

isomer	enthalpy above the lowest of these (kcal/mol)
C1CNCC[C@@H](S[C@@H]2CN[C@H]3CSCN[C@H]32)C1	0.0
C1CNCC[C@@H](S[C@@H]2CN[C@@H]3CSCN[C@H]32)C1	0.8
C1CNCC[C@@H](S[C@H]2CN[C@H]3CSCN[C@@H]32)C1	1.8
C1CNCC[C@@H](S[C@H]2CN[C@@H]3CSCN[C@@H]23)C1	3.9

**C11H14F3N3OS (±0.3 kcal/mol)**

isomer	enthalpy above the lowest of these (kcal/mol)
CN(C)[C@@H]1C[C@@H](CC(=O)c2nc[nH]c2C(F)(F)F)S1	0.0
CN(C)[C@@H]1C[C@H](CC(=O)c2nc[nH]c2C(F)(F)F)S1	0.3